# Reaction enthalpies from bond strengths (calculated, isolated molecules, 298.15 K, bond dissociation enthalpies in kJ/mol, ±2 kJ/mol)

Cc1cnco1 + chlorine, ClCl -> chloromethane, CCl + Clc1cnco1; broken C-C in Cc1cnco1 480.2, Cl-Cl in chlorine, ClCl 242.0; formed C-Cl in chloromethane, CCl 349.7, C-Cl in Clc1cnco1 423.8; ΔH 722.2 - 773.5 = -51.3 kJ/mol

Clc1cnco1 + chlorine, ClCl -> hydrogen chloride, Cl + Clc1ncoc1Cl; broken H-C in Clc1cnco1 504.1, Cl-Cl in chlorine, ClCl 242.0; formed H-Cl in hydrogen chloride, Cl 431.1, C-Cl in Clc1ncoc1Cl 422.3; ΔH 746.1 - 853.4 = -107.3 kJ/mol

FCc1cnco1 + hydrogen peroxide, OO -> OCF + Oc1cnco1; broken C-C in FCc1cnco1 466.8, O-O in hydrogen peroxide, OO 209.5; formed C-O in OCF 431.5, C-O in Oc1cnco1 493.6; ΔH 676.3 - 925.1 = -248.8 kJ/mol

N#CCc1cnco1 + chloromethane, CCl -> methane, C + N#CCc1ocnc1Cl; broken H-C in N#CCc1cnco1 495.1, C-Cl in chloromethane, CCl 349.7; formed H-C in methane, C 438.0, C-Cl in N#CCc1ocnc1Cl 421.7; ΔH 844.8 - 859.7 = -14.9 kJ/mol